**House of single atoms of C, C16, calculated**

Start (Å):
C -2.71 -0.10 0.01
C -1.33 -0.12 -0.08
C -0.14 -0.09 0.15
C 1.19 0.10 -0.06
C 2.32 0.04 0.03
C 2.77 0.85 -0.05
C 2.79 2.12 -0.02
C 2.66 3.40 -0.07
C 1.91 4.35 0.03
C 0.99 5.25 0.03
C 0.11 6.22 -0.03
C -0.82 5.50 -0.02
C -1.76 4.66 0.04
C -2.51 3.79 -0.12
C -2.62 2.54 -0.02
C -2.63 1.31 -0.02

Relaxed: C16
Energy released: 18.1 eV, ±2%